# Calculated geometry (gas phase, Å, at the energy minimum)

13
C2H4N2O5
H 0.998 -0.826 0.628
H -0.344 -1.952 0.973
H 0.166 1.014 -1.010
O 0.414 3.029 0.641
O -0.938 -0.151 0.307
C 0.006 -1.155 0.329
N 0.186 -1.786 -1.039
C -0.515 1.073 -0.163
O -0.271 -1.214 -2.010
N 0.235 1.854 0.901
O 0.823 -2.824 -1.041
H -1.382 1.675 -0.408
O 0.622 1.263 1.892

Structure: O=[N+]([O-])COC[N+](=O)[O-]